# Calculated bond dissociation enthalpies (gas phase, 298.15 K, ±0.5 kcal/mol)

## CC(O)(C#N)[Si](C)(C)C

| bond | radicals formed | bond dissociation enthalpy (kcal/mol) |
| --- | --- | --- |
| C-C | [CH3] + C[Si](C)(C)[C](O)C#N | 74.0 |
| C-Si | C[C](O)C#N + C[Si](C)C | 75.3 |
| C-O | C[C](C#N)[Si](C)(C)C + [OH] | 80.7 |
| C-Si | C[Si](C)C(C)(O)C#N + [CH3] | 93.5 |
| O-H | CC([O])(C#N)[Si](C)(C)C + [H] | 96.1 |
| C-H | [CH2]C(O)(C#N)[Si](C)(C)C + [H] | 100.4 |
| C-H | [CH2][Si](C)(C)C(C)(O)C#N + [H] | 101.6 |
| C-C | C[C](O)[Si](C)(C)C + [C]#N | 110.6 |

## CC(O)(C#N)c1ccc(C(F)(F)F)cc1

| bond | radicals formed | bond dissociation enthalpy (kcal/mol) |
| --- | --- | --- |
| C-C | [CH3] + N#C[C](O)c1ccc(C(F)(F)F)cc1 | 69.3 |
| C-O | C[C](C#N)c1ccc(C(F)(F)F)cc1 + [OH] | 75.5 |
| C-C | C[C](O)C#N + FC(F)(F)c1cc[c]cc1 | 88.6 |
| C-C | C[C](O)c1ccc(C(F)(F)F)cc1 + [C]#N | 99.8 |
| C-H | [CH2]C(O)(C#N)c1ccc(C(F)(F)F)cc1 + [H] | 104.4 |
| O-H | CC([O])(C#N)c1ccc(C(F)(F)F)cc1 + [H] | 108.7 |
| C-C | CC(O)(C#N)c1cc[c]cc1 + F[C](F)F | 110.2 |
| C-H | CC(O)(C#N)c1[c]cc(C(F)(F)F)cc1 + [H] | 114.1 |
| C-H | CC(O)(C#N)c1c[c]c(C(F)(F)F)cc1 + [H] | 114.3 |
| C-F | CC(O)(C#N)c1ccc([C](F)F)cc1 + [F] | 118.7 |